## Calculated bond dissociation enthalpy by substituent (isolated molecules, 298.15 K, machine-learned potential, ±2 kJ/mol)

| substituent | molecule | product | bond dissociation enthalpy (kJ/mol) |
| --- | --- | --- | --- |
| nitro | O=Cc1cccc(S(=O)(=O)NC[N+](=O)[O-])c1 | [NH]S(=O)(=O)c1cccc(C=O)c1 + [CH2][N+](=O)[O-] | 390 |
| chloro | O=Cc1cccc(S(=O)(=O)NCCl)c1 | [NH]S(=O)(=O)c1cccc(C=O)c1 + [CH2]Cl | 383 |
| trifluoromethyl | O=Cc1cccc(S(=O)(=O)NCC(F)(F)F)c1 | [NH]S(=O)(=O)c1cccc(C=O)c1 + [CH2]C(F)(F)F | 385 |
| carbamoyl | NC(=O)CNS(=O)(=O)c1cccc(C=O)c1 | [CH2]C(N)=O + [NH]S(=O)(=O)c1cccc(C=O)c1 | 379 |
| H | CNS(=O)(=O)c1cccc(C=O)c1 | [CH3] + [NH]S(=O)(=O)c1cccc(C=O)c1 | 381 |
| methyl | CCNS(=O)(=O)c1cccc(C=O)c1 | [CH2]C + [NH]S(=O)(=O)c1cccc(C=O)c1 | 387 |
| fluoro | O=Cc1cccc(S(=O)(=O)NCF)c1 | [NH]S(=O)(=O)c1cccc(C=O)c1 + [CH2]F | 411 |
| carboxy | O=Cc1cccc(S(=O)(=O)NCC(=O)O)c1 | [NH]S(=O)(=O)c1cccc(C=O)c1 + [CH2]C(=O)O | 363 |

| substituent | molecule | product | bond dissociation enthalpy (kJ/mol) |
| --- | --- | --- | --- |
| H | CC(=O)OC(=O)CC(F)F | CC([O])=O + O=[C]CC(F)F | 377 |
| trifluoromethoxy | O=C(COC(F)(F)F)OC(=O)CC(F)F | [O]C(=O)COC(F)(F)F + O=[C]CC(F)F | 388 |
| propynyl | CC#CCC(=O)OC(=O)CC(F)F | CC#CCC([O])=O + O=[C]CC(F)F | 382 |
| 4-methylphenyl | Cc1ccc(CC(=O)OC(=O)CC(F)F)cc1 | Cc1ccc(CC([O])=O)cc1 + O=[C]CC(F)F | 385 |
| tert-butyl | CC(C)(C)CC(=O)OC(=O)CC(F)F | CC(C)(C)CC([O])=O + O=[C]CC(F)F | 378 |
| hydroxymethyl | O=C(CCO)OC(=O)CC(F)F | [O]C(=O)CCO + O=[C]CC(F)F | 383 |

| substituent | molecule | product | bond dissociation enthalpy (kJ/mol) |
| --- | --- | --- | --- |
| H | CCC(=O)N=[N+]=[N-] | [CH2]CC(=O)N=[N+]=[N-] + [H] | 426 |
| nitro | [N-]=[N+]=NC(=O)CC[N+](=O)[O-] | [N-]=[N+]=NC(=O)C[CH][N+](=O)[O-] + [H] | 414 |
| chloro | [N-]=[N+]=NC(=O)CCCl | [N-]=[N+]=NC(=O)C[CH]Cl + [H] | 410 |
| bromo | [N-]=[N+]=NC(=O)CCBr | [N-]=[N+]=NC(=O)C[CH]Br + [H] | 415 |
| cyclopropyl | [N-]=[N+]=NC(=O)CCC1CC1 | [N-]=[N+]=NC(=O)C[CH]C1CC1 + [H] | 408 |
| aminomethyl | [N-]=[N+]=NC(=O)CCCN | [N-]=[N+]=NC(=O)C[CH]CN + [H] | 420 |
| methyl | CCCC(=O)N=[N+]=[N-] | C[CH]CC(=O)N=[N+]=[N-] + [H] | 416 |